**Enthalpies of isomers (calculated, isolated molecules, 298.15 K)**

C12H11FN2O (±0.7 kcal/mol)

isomer	enthalpy above the lowest of these (kcal/mol)
COc1cc(Cc2ccccc2)nc(F)n1	0.0
Nc1cnc([C@H](O)c2ccccc2)cc1F	5.5
COCc1ccnc(-c2ccc(F)cc2)n1	15.3
CC(=O)c1ccnn1Cc1ccccc1F	17.2

C16H26N2O3 (±0.3 kcal/mol)

isomer	enthalpy above the lowest of these (kcal/mol)
O=C([C@H]1CCNC1)[C@H]1COC[C@H]2[C@H]3CCCN[C@H]3CO[C@@H]21	0.0
O=C([C@H]1CCNC1)[C@H]1COC[C@@H]2[C@H]3CCCN[C@H]3CO[C@H]21	1.7
O=C([C@H]1CCNC1)[C@H]1COC[C@@H]2[C@@H]3CCCN[C@@H]3CO[C@@H]21	5.6
O=C([C@H]1CCNC1)[C@H]1COC[C@@H]2[C@@H]3CCCN[C@H]3CO[C@H]21	7.7

C11H13NO5 (±0.7 kcal/mol)

isomer	enthalpy above the lowest of these (kcal/mol)
COC(=O)c1nc2c(o1)CC[C@H](/C=C/CO)O2	0.0
O=C(CCO)C[C@H](O)c1ccc([N+](=O)[O-])cc1	29.6
COc1ccc([C@H](O)CC(=O)C[N+](=O)[O-])cc1	42.5
CC(=O)COCOCc1ccc([N+](=O)[O-])cc1	47.1

C12H15Cl (±0.2 kcal/mol)

isomer	enthalpy above the lowest of these (kcal/mol)
Cl[C@H]1CCCC[C@@H]1c1ccccc1	0.0
Cl[C@H]1CCCC[C@H]1c1ccccc1	0.8

C15H13F3N4OS (±0.3 kcal/mol)

isomer	enthalpy above the lowest of these (kcal/mol)
CC(C)(C/C(C#N)=C/c1cccc(OC(F)(F)F)c1)c1nnns1	0.0
CC(C)(C/C(C#N)=C\c1cccc(OC(F)(F)F)c1)c1nnns1	1.0

C12H21FOS (±0.7 kcal/mol)

isomer	enthalpy above the lowest of these (kcal/mol)
CO[C@]12CSCCC[C@@]1(F)CCC[C@@H]2C	0.0
F[C@H]1CO[C@H](CCCC2CCCC2)SC1	2.7

C6H6BN3O3 (±0.6 kcal/mol)

isomer	enthalpy above the lowest of these (kcal/mol)
N#Cc1ncc(OCB(O)O)cn1	0.0
C#Cc1nnnc(OC)c1B(O)O	55.3

C13H25FSi (±0.2 kcal/mol)

isomer	enthalpy above the lowest of these (kcal/mol)
C=C[C@@H]1[C@@H](C(C)(C)C)C[C@H]1[Si](C)(C)CF	0.0
C=C[C@H]1[C@H](C(C)(C)C)C[C@H]1[Si](C)(C)CF	1.5
C=C[C@H]1[C@@H](C(C)(C)C)C[C@@H]1[Si](C)(C)CF	3.7
C=C[C@H]1[C@@H](C(C)(C)C)C[C@H]1[Si](C)(C)CF	4.4